**Computed conformers (gas phase, atoms numbered as in the SMILES, hydrogens last, ±0.004 eV)**

CN(C)[C@]1(Cl)CC[C@@](N)(OC(F)(F)F)C1:

{"conformer": "1", "shape": "C1-N2-C4-Cl5 67°; C7-C8-N9-H26 -174°; C7-C8-O10-C11 -46°; C8-O10-C11-F12 -40°", "energy_above_the_lowest_ev": 0.000}
{"conformer": "2", "shape": "C1-N2-C4-Cl5 -63°; C7-C8-N9-H26 -175°; C7-C8-O10-C11 161°; C8-O10-C11-F12 -89°", "energy_above_the_lowest_ev": 0.010}
{"conformer": "3", "shape": "C1-N2-C4-Cl5 -62°; C7-C8-N9-H26 66°; C7-C8-O10-C11 35°; C8-O10-C11-F12 -72°", "energy_above_the_lowest_ev": 0.056}
{"conformer": "4", "shape": "C1-N2-C4-Cl5 -63°; C7-C8-N9-H26 -175°; C7-C8-O10-C11 63°; C8-O10-C11-F12 65°", "energy_above_the_lowest_ev": 0.113}
{"conformer": "5", "shape": "C1-N2-C4-Cl5 68°; C7-C8-N9-H26 54°; C7-C8-O10-C11 -173°; C8-O10-C11-F12 -162°", "energy_above_the_lowest_ev": 0.188}

N/C=C\C=C/CF:

{"conformer": "1", "shape": "H8-N1-C2-C3 154°; C2-C3-C4-C5 45°; C4-C5-C6-F7 -112°", "energy_above_the_lowest_ev": 0.000}
{"conformer": "2", "shape": "H8-N1-C2-C3 21°; C2-C3-C4-C5 -175°; C4-C5-C6-F7 -133°", "energy_above_the_lowest_ev": 0.008}
{"conformer": "3", "shape": "H8-N1-C2-C3 -22°; C2-C3-C4-C5 -51°; C4-C5-C6-F7 -136°", "energy_above_the_lowest_ev": 0.025}
{"conformer": "4", "shape": "H8-N1-C2-C3 -157°; C2-C3-C4-C5 178°; C4-C5-C6-F7 -9°", "energy_above_the_lowest_ev": 0.074}
{"conformer": "5", "shape": "H8-N1-C2-C3 13°; C2-C3-C4-C5 -54°; C4-C5-C6-F7 -134°", "energy_above_the_lowest_ev": 0.088}

N/C=C\C=C\CF:

{"conformer": "1", "shape": "H8-N1-C2-C3 22°; C2-C3-C4-C5 -180°; C4-C5-C6-F7 -118°", "energy_above_the_lowest_ev": 0.000}
{"conformer": "2", "shape": "H8-N1-C2-C3 155°; C2-C3-C4-C5 29°; C4-C5-C6-F7 119°", "energy_above_the_lowest_ev": 0.031}
{"conformer": "3", "shape": "H8-N1-C2-C3 -153°; C2-C3-C4-C5 -30°; C4-C5-C6-F7 -2°", "energy_above_the_lowest_ev": 0.079}
{"conformer": "4", "shape": "H8-N1-C2-C3 16°; C2-C3-C4-C5 -37°; C4-C5-C6-F7 -1°", "energy_above_the_lowest_ev": 0.162}

NC(=O)c1cccc(OC[N+](=O)[O-])c1:

{"conformer": "1", "shape": "H15-N1-C2-O3 160°; N1-C2-C4-C5 -21°; C7-C8-O9-C10 -176°; C8-O9-C10-N11 -77°; O9-C10-N11-O12 -5°", "energy_above_the_lowest_ev": 0.000}
{"conformer": "2", "shape": "H15-N1-C2-O3 -9°; N1-C2-C4-C5 -156°; C7-C8-O9-C10 -173°; C8-O9-C10-N11 -75°; O9-C10-N11-O12 -12°", "energy_above_the_lowest_ev": 0.014}
{"conformer": "3", "shape": "H15-N1-C2-O3 10°; N1-C2-C4-C5 159°; C7-C8-O9-C10 10°; C8-O9-C10-N11 -79°; O9-C10-N11-O12 173°", "energy_above_the_lowest_ev": 0.027}
{"conformer": "4", "shape": "H15-N1-C2-O3 160°; N1-C2-C4-C5 -19°; C7-C8-O9-C10 9°; C8-O9-C10-N11 -78°; O9-C10-N11-O12 173°", "energy_above_the_lowest_ev": 0.036}

Nc1ccccc1CCO:

{"conformer": "1", "shape": "H11-N1-C2-C3 142°; C6-C7-C8-C9 -92°; C7-C8-C9-O10 -58°; C8-C9-O10-H21 75°; hydrogen bond N1-H···O10 2.24 Å", "energy_above_the_lowest_ev": 0.000}
{"conformer": "2", "shape": "H11-N1-C2-C3 149°; C6-C7-C8-C9 -95°; C7-C8-C9-O10 62°; C8-C9-O10-H21 -55°", "energy_above_the_lowest_ev": 0.058}

CC(=O)c1cc2ccc([N+](=O)[O-])cc2o1:

{"conformer": "1", "shape": "C1-C2-C4-C5 180°; C8-C9-N10-O11 -180°", "energy_above_the_lowest_ev": 0.000}
{"conformer": "2", "shape": "C1-C2-C4-C5 0°; C8-C9-N10-O11 0°", "energy_above_the_lowest_ev": 0.066}